**Geometry (calculated, gas phase, Å, at the energy minimum)**

23
C7H12O4
C -1.1622 -0.4283 -0.5402
H 3.6237 -1.7144 -0.1515
C -1.7374 1.4165 1.0686
H 0.2310 0.6834 0.6648
H -0.5319 -1.8354 -2.0633
H 0.2427 -0.2747 -2.1896
C -0.6940 0.8625 0.1168
H 3.0039 -3.3342 -0.5060
H -1.4054 -1.1644 0.2272
H -0.4679 1.6086 -0.6469
O 1.1014 -1.8331 0.4431
H 3.9899 -2.4778 -1.7243
O -2.2305 3.1386 2.6059
O 2.1031 -1.7907 -1.5629
C -1.3274 2.7194 1.6928
H -1.8947 3.9755 2.9504
C 3.2539 -2.3682 -0.9366
C 1.0691 -1.5771 -0.7338
H -2.0754 -0.2388 -1.1083
H -1.9524 0.7124 1.8742
H -2.6887 1.5881 0.5588
C -0.1166 -1.0150 -1.4742
O -0.3344 3.3468 1.4347

Structure: COC(=O)CCCCC(=O)O

26
C10H13NO2
H -2.0143 0.1122 -0.8106
H 2.1707 -0.9601 1.4375
H -1.7879 0.0710 -3.2787
C 0.0636 0.4962 -0.4753
H 0.4230 0.4538 -4.3213
O -0.5577 2.6791 0.8134
H -1.1779 -2.4983 2.1460
C -1.0506 0.2634 -1.2759
H 1.2262 -1.8691 0.2505
H -2.1109 -1.0328 1.8254
N -0.0589 0.4920 0.9482
C 1.3056 0.7192 -1.0609
C 1.2704 -1.5553 1.2932
C 0.3224 0.4647 -3.2455
C -0.4596 1.5980 1.6237
C -0.9197 0.2476 -2.6599
H 2.3996 0.8807 -2.8960
C 1.4339 0.7040 -2.4445
H 0.1128 -0.4722 2.7328
H 1.3463 -2.4483 1.9118
C 0.0293 -0.7754 1.6919
H -0.8340 3.3932 1.3973
O -0.6979 1.6536 2.8117
H -1.3585 -1.9237 0.4883
C -1.2351 -1.6056 1.5238
H 2.1592 0.9123 -0.4269

Structure: CC(C)N(C(=O)O)c1ccccc1

25
C7H14O2S2
H -2.4024 1.4044 3.8958
C 0.0400 -2.1665 -1.0153
O 0.1689 2.4885 -0.9442
H -1.4935 2.6704 3.0626
O -0.3750 1.1147 1.2802
C -0.2398 0.3714 0.0972
H -2.4243 0.9950 1.4402
S 0.7696 0.5482 -2.5014
H -0.2326 -3.1797 -0.7249
C 0.6780 1.1848 -0.8064
H -1.2079 0.2392 -0.3982
H 0.7750 -2.5678 -2.9729
C 1.8765 -0.8640 -2.2544
H -0.1313 2.7407 -0.0637
H 2.5284 -0.6221 -1.4164
H 2.4979 -0.9186 -3.1468
S 0.4217 -1.2787 0.5178
H 1.9339 -2.9202 -1.7007
H -0.8438 -1.6977 -1.4461
C -1.5350 0.7812 2.0414
H -1.5225 -0.2866 2.2680
H -0.6345 1.3701 3.8960
H 1.6868 1.1860 -0.3819
C 1.1794 -2.2009 -2.0270
C -1.5135 1.6085 3.3012

Structure: CCO[C@@H]1SCCCS[C@H]1O

27
C11H12O4
C -0.8336 1.6294 0.4773
H 0.4485 -1.9659 -3.2066
H -2.8374 -0.3167 2.4008
H 1.4963 -2.8672 0.7196
H -2.5868 0.4716 0.0672
O -0.8151 -0.4001 -1.8664
H 2.2254 -1.9792 -3.1653
H -1.1942 0.3670 4.1181
H 0.9099 2.6658 1.1804
C -0.6604 2.0916 -0.9391
H 2.2374 -1.3862 0.0443
C -2.0182 0.3368 2.1370
H 0.6811 1.8610 3.5059
C -0.0376 1.5594 2.7573
C -1.0934 0.7198 3.1015
C -1.8857 0.7870 0.8272
C 0.0888 2.0143 1.4509
H 0.4909 -1.4943 0.2043
C 1.3250 -1.7602 -2.5977
H -1.5526 1.9013 -1.5302
O 1.2089 -3.8664 -1.5774
C 0.2441 0.1701 -1.8974
O 1.4054 -0.3718 -2.2731
C 1.2926 -2.6765 -1.3812
C 1.3921 -2.0713 -0.0105
O 0.4700 1.4354 -1.5600
H -0.4015 3.1453 -0.9868

Structure: CC(=O)COC(=O)OCc1ccccc1

27
C8H16OS2
H -5.6876 0.4884 2.3384
H -3.0775 0.4058 -0.0853
H 2.8480 0.3450 -2.5620
C 4.2673 -0.8588 -1.2563
H 2.3234 0.5389 -0.1407
C -1.5661 1.3343 1.1227
H -1.4549 2.1857 1.7953
H 3.8866 -1.0413 0.9764
H -5.5639 1.6081 0.9634
H 3.2646 -2.3676 -0.0268
H 4.8366 0.0493 -1.0651
C 2.9161 -0.5398 -1.9346
H 2.5391 -1.3999 -2.4904
C -5.1398 0.7126 1.4279
H 0.6274 -1.0902 0.7257
H 4.9150 -1.5908 -1.7322
S -0.4279 1.6556 -0.2494
C 0.8983 -1.0437 -0.3301
O -3.7920 0.9137 1.7858
S -0.3943 -0.1302 -1.2243
H -3.3255 2.1407 0.1864
H 0.8337 -2.0563 -0.7377
C -2.9977 1.2072 0.6579
C 2.2815 -0.4800 -0.5288
H -1.2540 0.4367 1.6538
H -5.2402 -0.1243 0.7303
C 3.4835 -1.2992 -0.0004

Structure: COCCSSCC1CCC1